# Calculated geometry and vibrations of Nc1ccc(CC(=O)C(=O)CBr)cc1, C10H10BrNO2 (isolated molecules, Å, at the energy minimum)

24
Nc1ccc(CC(=O)C(=O)CBr)cc1 C10H10BrNO2
N -0.46 -1.37 3.64
C -0.25 -0.59 2.50
C -1.32 -0.06 1.79
C -1.10 0.76 0.69
C 0.19 1.08 0.28
C 0.44 1.90 -0.96
C 0.74 0.94 -2.08
O 1.83 0.77 -2.58
C -0.44 0.12 -2.61
O -1.55 0.59 -2.64
C -0.12 -1.25 -3.14
Br 0.25 -2.36 -1.59
C 1.26 0.54 0.99
C 1.05 -0.28 2.09
H 0.29 -1.99 3.87
H -1.35 -1.84 3.66
H -2.33 -0.29 2.10
H -1.95 1.15 0.14
H -0.45 2.48 -1.22
H 1.29 2.56 -0.84
H 0.78 -1.25 -3.75
H -0.97 -1.67 -3.66
H 2.27 0.76 0.68
H 1.90 -0.68 2.64

Vibrational wavenumbers, cm⁻¹: 22, 29, 47, 63, 76, 121, 146, 208, 286, 290, 318, 367, 404, 405, 416, 469, 505, 535, 549, 617, 634, 652, 692, 733, 757, 816, 830, 849, 859, 909, 947, 956, 972, 1034, 1040, 1093, 1132, 1147, 1192, 1201, 1223, 1231, 1296, 1309, 1326, 1348, 1360, 1455, 1468, 1475, 1558, 1634, 1656, 1675, 1761, 1767, 3075, 3122, 3139, 3169, 3172, 3184, 3189, 3207, 3569, 3672
Zero-point energy: 4.982 eV
Entropy at 298.15 K (vibrations below 60 cm^-1 counted as 60): 498.8 J/(mol K)
Rotational constants (GHz): 0.704, 0.411, 0.326